**Computed conformers (isolated molecules, atoms numbered as in the SMILES, hydrogens last, from a machine-learned potential, ±0.1 kcal/mol)**

CCC[C@@]1([Si](C)(C)CO)CCCS[C@@H](S(=O)(=O)Nc2cc[nH]c2)C1:

conformer,shape,relative energy (kcal/mol)
1,C1-C2-C3-C4 179°; C2-C3-C4-Si5 -61°; C3-C4-Si5-C6 90°; C4-Si5-C8-O9 -73°; Si5-C8-O9-H40 -59°,0.00
2,C1-C2-C3-C4 -178°; C2-C3-C4-Si5 -177°; C3-C4-Si5-C6 -66°; C4-Si5-C8-O9 85°; Si5-C8-O9-H40 -172°,1.00
3,C1-C2-C3-C4 -174°; C2-C3-C4-Si5 -58°; C3-C4-Si5-C6 -161°; C4-Si5-C8-O9 -154°; Si5-C8-O9-H40 -158°,1.05
4,C1-C2-C3-C4 -178°; C2-C3-C4-Si5 -180°; C3-C4-Si5-C6 163°; C4-Si5-C8-O9 53°; Si5-C8-O9-H40 173°,1.62
5,C1-C2-C3-C4 -176°; C2-C3-C4-Si5 -59°; C3-C4-Si5-C6 -39°; C4-Si5-C8-O9 -174°; Si5-C8-O9-H40 64°,1.71

CCC[C@@]1([Si](C)(C)CO)CCCS[C@H](S(=O)(=O)Nc2cc[nH]c2)C1:

conformer,shape,relative energy (kcal/mol)
1,C1-C2-C3-C4 172°; C2-C3-C4-Si5 57°; C3-C4-Si5-C6 42°; C4-Si5-C8-O9 65°; Si5-C8-O9-H40 172°,0.00
2,C1-C2-C3-C4 180°; C2-C3-C4-Si5 -65°; C3-C4-Si5-C6 86°; C4-Si5-C8-O9 74°; Si5-C8-O9-H40 176°,0.53
3,C1-C2-C3-C4 174°; C2-C3-C4-Si5 59°; C3-C4-Si5-C6 -79°; C4-Si5-C8-O9 -71°; Si5-C8-O9-H40 -174°,1.18
4,C1-C2-C3-C4 167°; C2-C3-C4-Si5 57°; C3-C4-Si5-C6 44°; C4-Si5-C8-O9 -77°; Si5-C8-O9-H40 -54°,1.40
5,C1-C2-C3-C4 -168°; C2-C3-C4-Si5 -56°; C3-C4-Si5-C6 -46°; C4-Si5-C8-O9 173°; Si5-C8-O9-H40 -64°,3.63

CCC[C@@H]1C[C@@H]1[C@@H](N)CCc1cc(C(C)(C)C)ccc1O:

conformer,shape,relative energy (kcal/mol)
1,C1-C2-C3-C4 176°; C2-C3-C4-C5 158°; C5-C6-C7-N8 71°; C6-C7-N8-H34 -72°; C6-C7-C9-C10 167°; hydrogen bond O21-H···N8 1.93 Å,0.00
2,C1-C2-C3-C4 -176°; C2-C3-C4-C5 174°; C5-C6-C7-N8 84°; C6-C7-N8-H34 63°; C6-C7-C9-C10 -72°,4.62
3,C1-C2-C3-C4 179°; C2-C3-C4-C5 -86°; C5-C6-C7-N8 82°; C6-C7-N8-H34 -56°; C6-C7-C9-C10 -171°,4.90
4,C1-C2-C3-C4 180°; C2-C3-C4-C5 -83°; C5-C6-C7-N8 -7°; C6-C7-N8-H34 -173°; C6-C7-C9-C10 -55°,5.45
5,C1-C2-C3-C4 69°; C2-C3-C4-C5 170°; C5-C6-C7-N8 82°; C6-C7-N8-H34 -169°; C6-C7-C9-C10 179°,5.62

CCC[C@@H]1C[C@H]1[C@H](N)CCc1cc(C(C)(C)C)ccc1O:

conformer,shape,relative energy (kcal/mol)
1,C1-C2-C3-C4 179°; C2-C3-C4-C5 152°; C5-C6-C7-N8 -86°; C6-C7-N8-H34 167°; C6-C7-C9-C10 -175°,0.00
2,C1-C2-C3-C4 65°; C2-C3-C4-C5 157°; C5-C6-C7-N8 -75°; C6-C7-N8-H34 174°; C6-C7-C9-C10 -66°,2.37
3,C1-C2-C3-C4 65°; C2-C3-C4-C5 164°; C5-C6-C7-N8 -73°; C6-C7-N8-H34 174°; C6-C7-C9-C10 -60°,2.67
4,C1-C2-C3-C4 64°; C2-C3-C4-C5 -92°; C5-C6-C7-N8 -72°; C6-C7-N8-H34 -55°; C6-C7-C9-C10 -63°,3.26
5,C1-C2-C3-C4 -65°; C2-C3-C4-C5 -80°; C5-C6-C7-N8 34°; C6-C7-N8-H34 -174°; C6-C7-C9-C10 62°,4.03

CCC[C@@H]1C[C@@]2(CN)CC[C@H](N)C[C@@H]12:

conformer,shape,relative energy (kcal/mol)
1,C1-C2-C3-C4 179°; C2-C3-C4-C5 -70°; C5-C6-C7-N8 -57°; C6-C7-N8-H27 -77°; C10-C11-N12-H34 -178°,0.00
2,C1-C2-C3-C4 179°; C2-C3-C4-C5 174°; C5-C6-C7-N8 -58°; C6-C7-N8-H27 165°; C10-C11-N12-H34 64°; C5 on C6 axial; C7 on C6 axial; N12 on C11 equatorial; C4 on C14 axial,0.10
3,C1-C2-C3-C4 61°; C2-C3-C4-C5 169°; C5-C6-C7-N8 62°; C6-C7-N8-H27 63°; C10-C11-N12-H34 -178°; C5 on C6 axial; C7 on C6 axial; N12 on C11 equatorial; C4 on C14 axial,0.12
4,C1-C2-C3-C4 61°; C2-C3-C4-C5 168°; C5-C6-C7-N8 -54°; C6-C7-N8-H27 75°; C10-C11-N12-H34 -63°; C5 on C6 axial; C7 on C6 axial; N12 on C11 equatorial; C4 on C14 axial,0.41
5,C1-C2-C3-C4 -66°; C2-C3-C4-C5 -67°; C5-C6-C7-N8 66°; C6-C7-N8-H27 177°; C10-C11-N12-H34 -178°,0.51

CCC[C@@H]1CS[C@H]2CCCN[C@@]2(C(N)=O)[C@@H](N)[C@@H]1F:

conformer,shape,relative energy (kcal/mol)
1,C1-C2-C3-C4 -60°; C2-C3-C4-C5 -57°; N11-C12-C13-N14 -5°; C12-C13-N14-H38 2°; C12-C16-N17-H41 -79°; hydrogen bond N11-H···N17 2.27 Å,0.00
2,C1-C2-C3-C4 -176°; C2-C3-C4-C5 71°; N11-C12-C13-N14 11°; C12-C13-N14-H38 15°; C12-C16-N17-H41 -84°; S6 on C7 axial; C13 on C12 axial; C16 on C12 equatorial,0.02
3,C1-C2-C3-C4 179°; C2-C3-C4-C5 -145°; N11-C12-C13-N14 -6°; C12-C13-N14-H38 179°; C12-C16-N17-H41 -79°; hydrogen bond N11-H···N17 2.27 Å,0.61
4,C1-C2-C3-C4 61°; C2-C3-C4-C5 -99°; N11-C12-C13-N14 11°; C12-C13-N14-H38 15°; C12-C16-N17-H41 -86°; S6 on C7 axial; C13 on C12 axial; C16 on C12 equatorial,0.74
5,C1-C2-C3-C4 -174°; C2-C3-C4-C5 -57°; N11-C12-C13-N14 6°; C12-C13-N14-H38 20°; C12-C16-N17-H41 165°; S6 on C7 axial; C13 on C12 axial; C16 on C12 equatorial,1.38